Bonds broken and formed (calculated, isolated molecules, 298.15 K, bond dissociation enthalpies in kJ/mol, from a machine-learned potential, ±2 kJ/mol):

OCCCSCC(F)F + Br (hydrogen bromide) -> FC(F)CBr + OCCCS; broken C-S in OCCCSCC(F)F 312.1, Br-H in Br (hydrogen bromide) 364.7; formed C-Br in FC(F)CBr 293.3, S-H in OCCCS 361.5; ΔH 676.8 - 654.8 = 22.0 kJ/mol